# Tautomers, calculated (gas phase, 298.15 K, ±0.4 kcal/mol)

| tautomer A | tautomer B | ΔH (A to B) (kcal/mol) | ΔG (A to B) (kcal/mol) |
| --- | --- | --- | --- |
| CCC=C(O)CC(C)C | CCCC(=O)CC(C)C | -10.9 | -10.7 |
| CCCC(O)=CC(C)C | CCCC(=O)CC(C)C | -11.3 | -11.1 |